Proton affinities (computed, isolated molecules, 298.15 K, machine-learned potential, ±0.4 kcal/mol)

O=COCCS:

| ion formed | atom | proton affinity (kcal/mol) |
| --- | --- | --- |
| [OH+]=COCCS | O | 191.5 |
| O=C[OH+]CCS | O | 174.7 |

O=COCC[N+](=O)[O-]:

| ion formed | atom | proton affinity (kcal/mol) |
| --- | --- | --- |
| O=[N+]([O-])CCOC=[OH+] | O | 189.1 |

O=COCC[SiH3]:

| ion formed | atom | proton affinity (kcal/mol) |
| --- | --- | --- |
| [OH+]=COCC[SiH3] | O | 191.3 |
| O=C[OH+]CC[SiH3] | O | 173.4 |